## Reaction thermochemistry (calculated, gas phase, 298.15 K, ±0.019 to 0.06 eV)

reaction: heat of reaction (eV) | Gibbs energy of reaction (eV)
- CNc1cc(N(Cc2nncc3nccnc23)[Si](C)(C)C)on1 + O[N+](=O)[O-] ⇌ CNc1cc(N(Cc2nncc3nc([N+](=O)[O-])cnc23)[Si](C)(C)C)on1 + O: -1.066 | -0.998
- CNc1cc(N(Cc2nncc3nccnc23)[Si](C)(C)C)on1 + ClCl ⇌ C[Si](C)(C)N(Cc1nncc2nccnc12)c1cc(NCCl)no1 + Cl: -1.410 | -1.359
- CNc1cc(N(Cc2nncc3nccnc23)[Si](C)(C)C)on1 + ClCl ⇌ CNc1cc(N(Cc2nncc3nc(Cl)cnc23)[Si](C)(C)C)on1 + Cl: -1.262 | -1.236
- CNc1cc(N(Cc2nncc3nccnc23)[Si](C)(C)C)on1 + ClCl ⇌ CNc1cc(N(C(Cl)c2nncc3nccnc23)[Si](C)(C)C)on1 + Cl: -1.165 | -1.143
- CN(C)c1cc(C(C)(C)C)ccc1[N+](=O)[O-] + O[N+](=O)[O-] ⇌ CN(C)c1cc(C(C)(C)C)cc([N+](=O)[O-])c1[N+](=O)[O-] + O: -0.991 | -0.917
- CN(C)c1cc(C(C)(C)C)ccc1[N+](=O)[O-] + O[N+](=O)[O-] ⇌ CN(C)c1cc(C(C)(C)C)c([N+](=O)[O-])cc1[N+](=O)[O-] + O: -0.975 | -0.899
- CN(C)c1cc(C(C)(C)C)ccc1[N+](=O)[O-] + ClCl ⇌ CN(C)c1cc(C(C)(C)CCl)ccc1[N+](=O)[O-] + Cl: -1.174 | -1.131
- CN(C)c1cc(C(C)(C)C)ccc1[N+](=O)[O-] + 3 [H][H] ⇌ CN(C)c1cc(C(C)(C)C)ccc1N + 2 O: -4.950 | -4.790
- C=CC(=O)C[SiH3] + Cl ⇌ CC(Cl)C(=O)C[SiH3]: -0.637 | -0.177
- C=CC(=O)C[SiH3] + O ⇌ O=C(C[SiH3])CCO: -0.469 | 0.025
- C=CC(=O)C[SiH3] + C ⇌ C=CC(C)=O + C[SiH3]: 0.050 | 0.000
- C=CC(=O)C[SiH3] + O ⇌ C=CC(O)(O)C[SiH3]: -0.106 | 0.419
- CC(C)(C)c1nccc(Cl)n1 + O[N+](=O)[O-] ⇌ CC(C)(C)c1ncc([N+](=O)[O-])c(Cl)n1 + O: -0.896 | -0.840
- CC(C)(C)c1nccc(Cl)n1 + ClCl ⇌ CC(C)(C)c1ncc(Cl)c(Cl)n1 + Cl: -1.125 | -1.103
- CC(C)(C)c1nccc(Cl)n1 + C ⇌ CC + CC(C)c1nccc(Cl)n1: 0.182 | 0.116
- CC(C)(C)c1nccc(Cl)n1 + O[N+](=O)[O-] ⇌ CC(C)(C)c1nc(Cl)cc([N+](=O)[O-])n1 + O: -1.137 | -1.077
- NCc1cnc(N)o1 + ClCl ⇌ NCc1oc(N)nc1Cl + Cl: -1.193 | -1.179
- NCc1cnc(N)o1 + C ⇌ CN + Cc1cnc(N)o1: 0.167 | 0.087
- NCc1cnc(N)o1 + O[N+](=O)[O-] ⇌ NCc1oc(N)nc1[N+](=O)[O-] + O: -1.177 | -1.107
- NCc1cnc(N)o1 + ClCl ⇌ Nc1ncc(C(N)Cl)o1 + Cl: -1.417 | -1.384
- COC1(C)CC1 + [H][H] ⇌ CCC(C)OC: -1.575 | -1.257
- COC1(C)CC1 + [H][H] ⇌ COC(C)(C)C: -1.686 | -1.347
- COC1(C)CC1 + ClCl ⇌ COC1(CCl)CC1 + Cl: -1.194 | -1.179
- COC1(C)CC1 + ClCl ⇌ COC1(C)CC1Cl + Cl: -1.224 | -1.208
- CC(Nc1oc(O)c(O)c1OCNc1csnn1)c1ccco1 + ClCl ⇌ CC(Nc1oc(O)c(O)c1OC(Cl)Nc1csnn1)c1ccco1 + Cl: -1.291 | -1.282
- CC(Nc1oc(O)c(O)c1OCNc1csnn1)c1ccco1 + C ⇌ CCNc1oc(O)c(O)c1OCNc1csnn1 + Cc1ccco1: 0.266 | 0.096
- CC(Nc1oc(O)c(O)c1OCNc1csnn1)c1ccco1 + ClCl ⇌ Oc1oc(NC(CCl)c2ccco2)c(OCNc2csnn2)c1O + Cl: -1.146 | -1.159
- CC(Nc1oc(O)c(O)c1OCNc1csnn1)c1ccco1 + O[N+](=O)[O-] ⇌ CC(Nc1oc(O)c(O)c1OCNc1csnn1)c1occc1[N+](=O)[O-] + O: -1.185 | -1.101
- C[Si](C)(C)C(CN)Cc1ccc(N)cc1 + ClCl ⇌ C[Si](C)(C)C(CN)Cc1ccc(N)c(Cl)c1 + Cl: -1.341 | -1.300
- C[Si](C)(C)C(CN)Cc1ccc(N)cc1 + C ⇌ CC(Cc1ccc(N)cc1)[Si](C)(C)C + CN: 0.221 | 0.122
- C[Si](C)(C)C(CN)Cc1ccc(N)cc1 + ClCl ⇌ C[Si](C)(C)C(Cl)(CN)Cc1ccc(N)cc1 + Cl: -1.442 | -1.400
- C[Si](C)(C)C(CN)Cc1ccc(N)cc1 + ClCl ⇌ C[Si](C)(C)C(CN)C(Cl)c1ccc(N)cc1 + Cl: -1.330 | -1.296
- O=C(O)C(CCc1ccccc1)C1CC1 + O[N+](=O)[O-] ⇌ O=C(O)C(CCc1ccc([N+](=O)[O-])cc1)C1CC1 + O: -1.346 | -1.275
- O=C(O)C(CCc1ccccc1)C1CC1 + CO ⇌ COC(=O)C(CCc1ccccc1)C1CC1 + O: -0.224 | -0.163
- O=C(O)C(CCc1ccccc1)C1CC1 + C ⇌ CC(C(=O)O)C1CC1 + CCc1ccccc1: 0.188 | 0.047
- O=C(O)C(CCc1ccccc1)C1CC1 + C ⇌ CC(CCc1ccccc1)C1CC1 + O=CO: 0.427 | 0.340
- COCC(O)C=CC(=O)C(F)F + Br ⇌ COCC(O)CC(Br)C(=O)C(F)F: -0.598 | -0.124
- COCC(O)C=CC(=O)C(F)F ⇌ COCC(=O)C=CC(=O)C(F)F + [H][H]: 0.830 | 0.425
- COCC(O)C=CC(=O)C(F)F + C ⇌ CC=CC(O)COC + O=CC(F)F: 0.502 | 0.366
- COCC(O)C=CC(=O)C(F)F + C#N ⇌ COCC(O)C=CC(O)(C#N)C(F)F: -0.481 | 0.015
- CC(=O)c1cc(O)cc(N(C)C)c1 + C ⇌ CC + CN(C)c1cc(O)cc(C=O)c1: 0.363 | 0.324
- CC(=O)c1cc(O)cc(N(C)C)c1 + CN ⇌ CN=C(C)c1cc(O)cc(N(C)C)c1 + O: 0.030 | 0.087
- CC(=O)c1cc(O)cc(N(C)C)c1 + NO ⇌ CC(=NO)c1cc(O)cc(N(C)C)c1 + O: -0.415 | -0.365
- CC(=O)c1cc(O)cc(N(C)C)c1 + ClCl ⇌ CC(=O)c1cc(O)cc(N(C)CCl)c1 + Cl: -1.415 | -1.376
- Oc1cccc(C=CCF)c1 + ClCl ⇌ Oc1ccc(Cl)c(C=CCF)c1 + Cl: -1.224 | -1.198
- Oc1cccc(C=CCF)c1 + O[N+](=O)[O-] ⇌ O=[N+]([O-])c1c(O)cccc1C=CCF + O: -1.253 | -1.151
- Oc1cccc(C=CCF)c1 + ClCl ⇌ Oc1cc(C=CCF)ccc1Cl + Cl: -1.324 | -1.291
- Oc1cccc(C=CCF)c1 + BrBr ⇌ Oc1cccc(C(Br)C(Br)CF)c1: -1.098 | -0.567